# Vibrations, calculated (isolated molecules, harmonic)

## CC(=O)CN(C)/C=C/c1ccc(C)cc1, C13H17NO

Frequencies (harmonic, cm-1): 26, 35, 42, 56, 80, 99, 122, 142, 186, 199, 235, 245, 289, 327, 346, 380, 413, 415, 443, 478, 517, 533, 570, 574, 652, 722, 782, 795, 811, 844, 854, 865, 887, 947, 960, 968, 981, 1008, 1017, 1038, 1064, 1074, 1103, 1133, 1152, 1190, 1203, 1232, 1243, 1248, 1276, 1312, 1335, 1340, 1348, 1378, 1394, 1402, 1417, 1442, 1460, 1465, 1476, 1483, 1496, 1497, 1502, 1524, 1555, 1614, 1663, 1694, 1777, 2991, 3000, 3037, 3049, 3072, 3088, 3103, 3122, 3126, 3132, 3163, 3166, 3166, 3168, 3175, 3182, 3186
Zero-point energy: 7.395 eV
Entropy at 298.15 K (vibrations below 60 cm^-1 counted as 60): 534.1 J/(mol K)
Rotational constants (GHz): 1.224, 0.260, 0.236

## CC(=O)N/C=C\N(C)CC(C)C, C9H18N2O

Frequencies (harmonic, cm-1): 24, 37, 53, 63, 83, 114, 126, 178, 212, 227, 231, 260, 286, 340, 352, 393, 430, 435, 481, 545, 602, 623, 667, 695, 762, 844, 872, 924, 937, 945, 970, 980, 999, 1009, 1048, 1058, 1125, 1136, 1149, 1181, 1208, 1222, 1231, 1269, 1289, 1319, 1344, 1374, 1393, 1400, 1408, 1411, 1423, 1456, 1477, 1491, 1494, 1496, 1501, 1506, 1510, 1510, 1521, 1526, 1724, 1759, 2942, 2958, 3017, 3028, 3033, 3053, 3063, 3092, 3093, 3103, 3114, 3117, 3129, 3130, 3137, 3162, 3247, 3610
Zero-point energy: 7.234 eV
Entropy at 298.15 K (vibrations below 60 cm^-1 counted as 60): 509.9 J/(mol K)
Rotational constants (GHz): 1.266, 0.504, 0.411

## CC(=O)NCN(C)/C=C/C(N)=O, C7H13N3O2

Frequencies (harmonic, cm-1): 7, 27, 47, 62, 89, 126, 139, 157, 213, 247, 288, 295, 324, 370, 424, 451, 464, 525, 545, 589, 619, 639, 664, 745, 806, 865, 885, 964, 1002, 1005, 1059, 1076, 1088, 1096, 1119, 1151, 1229, 1260, 1296, 1299, 1342, 1404, 1410, 1420, 1445, 1468, 1480, 1485, 1492, 1495, 1529, 1547, 1625, 1677, 1747, 1752, 3007, 3060, 3088, 3090, 3144, 3152, 3154, 3157, 3167, 3200, 3602, 3649, 3737
Zero-point energy: 5.690 eV
Entropy at 298.15 K (vibrations below 60 cm^-1 counted as 60): 496.8 J/(mol K)
Rotational constants (GHz): 1.971, 0.368, 0.353